**Acidities (computed, isolated molecules, 298.15 K, from a machine-learned potential, ±3 kJ/mol)**

C#CCNC(=O)CC=C:

ion formed: atom; deprotonation enthalpy (kJ/mol)
C#CC[N-]C(=O)CC=C: N; 1473.4
C#CCNC(=O)[CH-]C=C: C; 1499.9
[C-]#CCNC(=O)CC=C: C; 1546.9

ON=Cc1cn[nH]n1:

ON=Cc1cn[n-]n1: N; 1377.4
[O-]N=Cc1cn[nH]n1: O; 1472.5

CNC(=Nc1cccc(C(N)=O)c1)c1cncs1:

C[N-]C(=Nc1cccc(C(N)=O)c1)c1cncs1: N; 1424.8
CNC(=Nc1cccc(C([NH-])=O)c1)c1cncs1: N; 1484.4

CC(=O)OC(CC1CCC1)c1ccc(Cl)cc1:

[CH2-]C(=O)OC(CC1CCC1)c1ccc(Cl)cc1: C; 1524.6

C=Cc1ccccc1CSC1CC([Si](C)(C)C)CC(NO)CCN1:

C=Cc1ccccc1CSC1CC([Si](C)(C)C)CC(N[O-])CCN1: O; 1515.4
C=Cc1ccccc1CSC1CC([Si](C)(C)C)CC([N-]O)CCN1: N; 1601.7